**Electron affinities of radicals, calculated (gas phase, 298.15 K, machine-learned potential, ±2 kJ/mol)**

| radical | anion | electron affinity (kJ/mol) |
| --- | --- | --- |
| COCC([NH])CN(C)C | COCC([NH-])CN(C)C | 94.3 |
| CC(C)C=C[CH]C(N)=O | CC(C)C=C[CH-]C(N)=O | 143.6 |
| [NH]C=C=CC1CC1 | [NH-]C=C=CC1CC1 | 145.0 |
| N#C[CH]OC=O | N#C[CH-]OC=O | 189.7 |
| C=Cc1cc([NH])no1 | C=Cc1cc([NH-])no1 | 193.7 |
| C#CC1CCCC([S])N1 | C#CC1CCCC([S-])N1 | 230.8 |
| CC(C)C=CCC([NH])=O | CC(C)C=CCC([NH-])=O | 277.6 |
| [C]#CC1CCCC(S)N1 | [C-]#CC1CCCC(S)N1 | 312.1 |
| O=CC1=N[N]C=C1 | O=Cc1cc[n-]n1 | 361.0 |